# Geometry, computed (gas phase, Å, at the energy minimum)

## COC(=O)[C@H]1CC[C@@H](C#N)C1=O, C8H9NO3

Rotational constants (GHz): 1.577, 0.646, 0.578

21
COC(=O)[C@H]1CC[C@@H](C#N)C1=O
H -0.896 -1.506 2.391
H 3.144 0.739 -2.826
O 1.234 -1.864 0.506
H -0.577 1.181 2.362
C 0.401 -1.050 0.778
H 1.468 0.773 1.162
C -1.592 -2.551 0.735
C -1.013 -1.349 1.314
H 1.792 1.905 -2.907
H -2.120 -0.026 0.022
C -0.732 1.033 1.293
C 0.546 0.479 0.667
H -1.024 1.982 0.851
C -1.787 -0.053 1.058
H 1.489 0.183 -3.201
C 2.088 0.894 -2.641
N -2.073 -3.490 0.263
C 0.660 0.827 -0.803
O 1.912 0.681 -1.233
H -2.654 0.045 1.706
O -0.266 1.169 -1.495

## O=[N+]([O-])[C@H]1CCC[C@H](C(F)F)C1, C7H11F2NO2

Rotational constants (GHz): 1.624, 0.623, 0.522

23
O=[N+]([O-])[C@H]1CCC[C@H](C(F)F)C1
H 2.001 -1.055 -0.986
C 0.593 1.584 0.749
C 1.254 -0.285 -0.784
F -1.699 -2.292 -1.736
C -1.194 0.101 -0.263
H 1.695 -0.175 1.323
H -1.347 0.769 -1.114
N -0.852 0.240 2.224
H 0.234 -2.416 -2.180
C 1.628 0.502 0.467
H -2.141 -0.394 -0.061
H 2.611 0.957 0.349
O -1.160 -0.941 2.224
H -0.075 -1.681 0.161
C -0.801 0.988 0.904
C -0.123 -0.928 -0.628
C -0.501 -1.667 -1.887
H -1.534 1.781 1.048
H 1.243 0.388 -1.645
H 0.842 2.157 1.639
H 0.550 2.278 -0.093
O -0.580 0.889 3.221
F -0.642 -0.802 -2.932

## C=C[C@H](Br)S/C=C/CC#N, C7H8BrNS

Rotational constants (GHz): 1.101, 0.459, 0.436

18
C=C[C@H](Br)S/C=C/CC#N
H 1.390 -2.137 1.287
C -1.476 0.921 -1.182
H 3.027 -1.278 1.178
H -2.178 -0.177 -2.879
H 0.353 0.173 -0.429
C 0.031 0.089 2.350
C -1.331 0.454 -2.605
C 1.456 -0.139 1.958
Br -1.041 -1.542 2.350
H -2.391 1.454 -0.957
C -0.562 0.720 -0.232
C 1.982 -1.248 1.445
C -0.101 -0.299 -2.839
H 2.073 0.742 2.097
H -1.344 1.306 -3.287
S -0.737 1.396 1.369
N 0.880 -0.890 -2.998
H -0.030 0.457 3.372

## C[C@H](N1CCOC[C@@H]2CCCC[C@H]21)C1(Nc2cnoc2)CCCC1, C19H31N3O2

Rotational constants (GHz): 0.354, 0.166, 0.145

55
C[C@H](N1CCOC[C@@H]2CCCC[C@H]21)C1(Nc2cnoc2)CCCC1
H -0.471 -0.463 -1.181
C -2.289 1.703 0.817
C 1.128 0.027 0.519
C 1.969 -0.226 1.769
H -1.703 3.740 2.666
N 0.408 -0.631 -1.659
H 2.758 -4.092 -0.117
C -0.149 2.524 1.767
C 2.831 -0.881 -1.153
H -1.222 -0.043 2.694
C 1.380 -1.006 -0.616
H -3.663 3.342 0.595
C 2.701 -3.006 -0.059
H -1.833 -2.323 -2.679
H 2.133 -1.348 -3.991
C 1.267 -2.483 -0.153
H -2.576 1.693 1.873
H 1.451 0.980 0.092
C 1.131 -1.714 -3.846
H 1.779 -1.203 2.210
H 4.478 -2.334 -1.170
C 3.391 -2.303 -1.227
H 2.839 -0.351 -2.103
H 3.093 -2.783 -2.161
H 3.033 -0.174 1.547
H -0.293 4.652 2.181
C 0.232 -1.470 -2.764
C -2.677 3.063 0.221
C -0.941 -0.626 1.809
H 3.161 -2.698 0.882
H -2.139 5.128 0.617
H -0.248 -1.391 2.153
H 0.886 2.739 1.494
H -1.881 -1.857 0.337
C -0.868 -2.179 -3.133
H -4.073 0.928 -0.084
H -2.505 -2.096 1.983
O -3.291 -0.524 1.041
C -1.649 4.156 0.565
C -0.949 3.834 1.882
O -0.675 -2.777 -4.325
C -0.768 1.575 0.723
N 0.609 -2.488 -4.761
H 1.749 0.531 2.521
C -2.168 -1.347 1.266
H 3.432 -0.291 -0.462
H -2.591 0.240 -0.760
H -0.480 1.925 -0.275
N -0.308 0.191 0.788
H 0.734 -3.048 -0.921
C -3.075 0.571 0.169
H -2.765 2.967 -0.864
H -0.125 2.018 2.735
H -0.900 4.229 -0.226
H 0.706 -2.598 0.773